Reaction energies, calculated (gas phase, 298.15 K, machine-learned potential, ±0.6 kcal/mol):

reaction	type	ΔH (kcal/mol)	ΔG (kcal/mol)
COc1cc(S)n[nH]1 + ClCl (chlorine) ⇌ Sc1cc(OCCl)[nH]n1 + Cl (hydrogen chloride)	chlorination of a saturated carbon	-28.7	-28.1
COc1cc(S)n[nH]1 + ClCl (chlorine) ⇌ COc1[nH]nc(S)c1Cl + Cl (hydrogen chloride)	chlorination of the aromatic ring	-23.4	-22.9